## Computed conformers (isolated molecules, atoms numbered as in the SMILES, hydrogens last, from a machine-learned potential, ±0.4 kJ/mol)

### COC(=O)[C@H]1CC[C@@H]2CCCc3cnncc3[C@H]2CC1

| conformer | shape | energy above the lowest (kJ/mol) |
| --- | --- | --- |
| 1 | C1-O2-C3-O4 -2°; O2-C3-C5-C6 152° | 0.00 |
| 2 | C1-O2-C3-O4 0°; O2-C3-C5-C6 -58° | 2.49 |
| 3 | C1-O2-C3-O4 -1°; O2-C3-C5-C6 151° | 3.74 |
| 4 | C1-O2-C3-O4 1°; O2-C3-C5-C6 74° | 4.20 |
| 5 | C1-O2-C3-O4 0°; O2-C3-C5-C6 -80° | 5.89 |

### COC(=O)[C@H]1CC[C@@H]2CCCc3cnncc3[C@@H]2CC1

| conformer | shape | energy above the lowest (kJ/mol) |
| --- | --- | --- |
| 1 | C1-O2-C3-O4 1°; O2-C3-C5-C6 62° | 0.00 |
| 2 | C1-O2-C3-O4 -1°; O2-C3-C5-C6 141° | 5.80 |
| 3 | C1-O2-C3-O4 -1°; O2-C3-C5-C6 -75° | 8.73 |
| 4 | C1-O2-C3-O4 -1°; O2-C3-C5-C6 -57° | 10.35 |
| 5 | C1-O2-C3-O4 -1°; O2-C3-C5-C6 149° | 11.11 |

### COC(=O)[C@H]1CC[C@H]2CCN(CCO)C[C@@H]2C1

| conformer | shape | energy above the lowest (kJ/mol) |
| --- | --- | --- |
| 1 | C1-O2-C3-O4 0°; O2-C3-C5-C6 -167°; C10-N11-C12-C13 77°; N11-C12-C13-O14 52°; C12-C13-O14-H35 -35°; C3 on C5 axial; C9 on C8 equatorial; C15 on C16 equatorial; C7 on C8 equatorial; C12 on N11 equatorial; C17 on C16 equatorial; hydrogen bond O14-H···N11 2.18 Å | 0.00 |
| 2 | C1-O2-C3-O4 0°; O2-C3-C5-C6 45°; C10-N11-C12-C13 157°; N11-C12-C13-O14 180°; C12-C13-O14-H35 178°; C3 on C5 axial; C9 on C8 equatorial; C15 on C16 equatorial; C7 on C8 equatorial; C12 on N11 equatorial; C17 on C16 equatorial | 15.86 |
| 3 | C1-O2-C3-O4 0°; O2-C3-C5-C6 172°; C10-N11-C12-C13 159°; N11-C12-C13-O14 -52°; C12-C13-O14-H35 36°; hydrogen bond O14-H···N11 2.19 Å | 23.92 |
| 4 | C1-O2-C3-O4 0°; O2-C3-C5-C6 -69°; C10-N11-C12-C13 77°; N11-C12-C13-O14 178°; C12-C13-O14-H35 65°; C3 on C5 axial; C9 on C8 equatorial; C15 on C16 equatorial; C7 on C8 equatorial; C12 on N11 equatorial; C17 on C16 equatorial | 26.18 |
| 5 | C1-O2-C3-O4 0°; O2-C3-C5-C6 -66°; C10-N11-C12-C13 72°; N11-C12-C13-O14 172°; C12-C13-O14-H35 175°; C3 on C5 axial; C9 on C8 equatorial; C15 on C16 equatorial; C7 on C8 equatorial; C12 on N11 equatorial; C17 on C16 equatorial | 26.40 |

### COC(=O)[C@H]1CC[C@@H]2CCN(CCO)C[C@@H]2C1

| conformer | shape | energy above the lowest (kJ/mol) |
| --- | --- | --- |
| 1 | C1-O2-C3-O4 -1°; O2-C3-C5-C6 145°; C10-N11-C12-C13 -80°; N11-C12-C13-O14 -54°; C12-C13-O14-H35 39°; hydrogen bond O14-H···N11 2.22 Å | 0.00 |
| 2 | C1-O2-C3-O4 -1°; O2-C3-C5-C6 161°; C10-N11-C12-C13 163°; N11-C12-C13-O14 -52°; C12-C13-O14-H35 32°; hydrogen bond O14-H···N11 2.16 Å | 6.93 |
| 3 | C1-O2-C3-O4 1°; O2-C3-C5-C6 64°; C10-N11-C12-C13 70°; N11-C12-C13-O14 52°; C12-C13-O14-H35 -32°; hydrogen bond O14-H···N11 2.18 Å | 7.65 |
| 4 | C1-O2-C3-O4 -1°; O2-C3-C5-C6 158°; C10-N11-C12-C13 -168°; N11-C12-C13-O14 175°; C12-C13-O14-H35 68° | 14.16 |
| 5 | C1-O2-C3-O4 0°; O2-C3-C5-C6 -112°; C10-N11-C12-C13 -164°; N11-C12-C13-O14 -76°; C12-C13-O14-H35 -179° | 19.10 |